Computed conformers of O=C1OC[C@H](OC(F)(F)F)[C@@H]1CCl (gas phase, atoms numbered as in the SMILES, hydrogens last, from a machine-learned potential, ±0.1 kcal/mol):

{"conformer": "1", "shape": "C4-C5-O6-C7 97°; C5-O6-C7-F8 -177°; C5-C11-C12-Cl13 66°", "delta_e_kcal_per_mol": 0.00}
{"conformer": "2", "shape": "C4-C5-O6-C7 151°; C5-O6-C7-F8 176°; C5-C11-C12-Cl13 -62°", "delta_e_kcal_per_mol": 2.17}
{"conformer": "3", "shape": "C4-C5-O6-C7 83°; C5-O6-C7-F8 62°; C5-C11-C12-Cl13 -63°", "delta_e_kcal_per_mol": 2.48}
{"conformer": "4", "shape": "C4-C5-O6-C7 99°; C5-O6-C7-F8 64°; C5-C11-C12-Cl13 158°", "delta_e_kcal_per_mol": 3.12}
{"conformer": "5", "shape": "C4-C5-O6-C7 -41°; C5-O6-C7-F8 -171°; C5-C11-C12-Cl13 67°", "delta_e_kcal_per_mol": 4.59}